Bond lengths and angles, computed (isolated molecules, atoms numbered as in the SMILES, hydrogens last):

C(=C/Oc1ccccc1)/C=N/c1ccco1

bond	length (Å)
C1=C2	1.340
C2-O3	1.361
O3-C4	1.377
C4:C5	1.390
C5:C6	1.388
C6:C7	1.393
C7:C8	1.389
C8:C9	1.392
C1-C10	1.443
C10=N11	1.289
N11-C12	1.369
C12:C13	1.363
C13:C14	1.428
C14:C15	1.356
C15:O16	1.360
C9:C4	1.389
O16:C12	1.370

angle	value (degrees)
C2-C1-C10	123.7
C1-C2-O3	121.5
C2-O3-C4	117.2
O3-C4-C5	116.5
O3-C4-C9	122.4
C5-C4-C9	121.1
C4-C5-C6	119.3
C5-C6-C7	120.4
C6-C7-C8	119.6
C7-C8-C9	120.6
C8-C9-C4	119.0
C1-C10-N11	119.7
C10-N11-C12	119.2
N11-C12-C13	129.2

C(=C\Oc1ccccc1)/C=N/c1ccco1

bond	length (Å)
C1=C2	1.339
C2-O3	1.356
O3-C4	1.378
C4:C5	1.390
C5:C6	1.388
C6:C7	1.393
C7:C8	1.389
C8:C9	1.392
C1-C10	1.441
C10=N11	1.287
N11-C12	1.370
C12:C13	1.362
C13:C14	1.428
C14:C15	1.355
C15:O16	1.361
C9:C4	1.389
O16:C12	1.371

angle	value (degrees)
C2-C1-C10	120.2
C1-C2-O3	121.4
C2-O3-C4	117.4
O3-C4-C5	116.5
O3-C4-C9	122.4
C5-C4-C9	121.1
C4-C5-C6	119.3
C5-C6-C7	120.5
C6-C7-C8	119.6
C7-C8-C9	120.6
C8-C9-C4	119.0
C1-C10-N11	120.7
C10-N11-C12	119.2
N11-C12-C13	129.2

NCCC(=O)NCC(F)F

bond	length (Å)
N1-C2	1.468
C2-C3	1.526
C3-C4	1.518
C4=O5	1.222
C4-N6	1.355
N6-C7	1.439
C7-C8	1.509
C8-F9	1.358
C8-F10	1.363

angle	value (degrees)
N1-C2-C3	111.1
C2-C3-C4	115.0
C3-C4-O5	122.0
C3-C4-N6	115.4
O5-C4-N6	122.5
C4-N6-C7	120.4
N6-C7-C8	111.5
C7-C8-F9	109.3
C7-C8-F10	109.7
F9-C8-F10	107.1

NCCN(C=O)Cc1ccc(C(F)(F)F)cc1

bond	length (Å)
N1-C2	1.457
C2-C3	1.519
C3-N4	1.451
N4-C5	1.357
C5=O6	1.217
N4-C7	1.455
C7-C8	1.507
C8:C9	1.397
C9:C10	1.387
C10:C11	1.393
C11-C12	1.499
C12-F13	1.342
C12-F14	1.338
C12-F15	1.337
C11:C16	1.388
C16:C17	1.391
C17:C8	1.391

angle	value (degrees)
N1-C2-C3	109.4
C2-C3-N4	112.4
C3-N4-C5	121.6
C3-N4-C7	118.8
C5-N4-C7	119.3
N4-C5-O6	124.9
N4-C7-C8	112.1
C7-C8-C9	119.7
C7-C8-C17	121.0
C9-C8-C17	119.3
C8-C9-C10	120.3
C9-C10-C11	119.8
C10-C11-C12	119.8
C10-C11-C16	120.4